## Enthalpies of isomers, calculated (gas phase, 298.15 K)

### C8H13N3 (±0.02 eV)

| isomer | relative enthalpy (eV) |
| --- | --- |
| CC(C)c1c(N)ccnc1N | 0.000 |
| CCc1ncc(N(C)C)cn1 | 0.959 |
| CNCN(C)c1ccccn1 | 0.973 |
| CN(C)c1cncc(CN)c1 | 1.155 |
| CN(C)c1cc(C2CC2)n[nH]1 | 2.227 |

### C10H12N2O3 (±0.03 eV)

| isomer | relative enthalpy (eV) |
| --- | --- |
| CC(=O)NCOC(=O)c1cccc(N)c1 | 0.000 |
| O=CN(CCC(=O)O)Cc1ccncc1 | 0.499 |
| O=C(O)c1cc(OCC2CCC2)ncn1 | 1.413 |

### C9H16O3 (±0.01 eV)

| isomer | relative enthalpy (eV) |
| --- | --- |
| CC(C)(C)/C=C(\O)CCC(=O)O | 0.000 |
| CC(C)(C)/C=C(/O)CCC(=O)O | 0.163 |

### C7H6N2O2 (±0.009 eV)

| isomer | relative enthalpy (eV) |
| --- | --- |
| N#C[C@@H]1C=C[C@@H]([N+](=O)[O-])C=C1 | 0.000 |
| N#C[C@@H]1C=C[C@H]([N+](=O)[O-])C=C1 | 0.039 |

### C3H7ClN2O (±0.007 eV)

| isomer | relative enthalpy (eV) |
| --- | --- |
| NCC/C(Cl)=N/O | 0.000 |
| NCC/C(Cl)=N\O | 0.097 |

### C12H16ClNSi (±0.011 eV)

| isomer | relative enthalpy (eV) |
| --- | --- |
| C[Si](C)(C)/N=C/C=C/c1ccc(Cl)cc1 | 0.000 |
| C[Si](C)(C)/N=C\C=C\c1ccc(Cl)cc1 | 0.136 |
| C[Si](C)(C)/N=C/C=C\c1ccc(Cl)cc1 | 0.145 |
| C[Si](C)(C)/N=C\C=C/c1ccc(Cl)cc1 | 0.292 |

### C5H12N2O2 (±0.018 eV)

| isomer | relative enthalpy (eV) |
| --- | --- |
| CC(C)NC(=O)NCO | 0.000 |
| CCCNC(=O)[C@H](N)O | 0.201 |
| NC(=O)C[C@H](N)CCO | 0.270 |
| CC(=O)O[C@H](N)CCN | 0.365 |
| COC[C@H](N)CC(N)=O | 0.708 |
| COCCC(=O)NCN | 0.930 |
| CC(C)[C@H](NN)C(=O)O | 1.186 |
| COC/C(=N\CN)OC | 2.191 |
| ON[C@H]1CCC[C@@H](O)N1 | 2.228 |
| OCN1CCN(O)CC1 | 2.823 |
| C[C@H](CN(C)C)[N+](=O)[O-] | 3.796 |
| CO[C@H](CN(C)C)N=O | 4.222 |

### C10H12N2 (±0.01 eV)

| isomer | relative enthalpy (eV) |
| --- | --- |
| C=CC[N@]1C[C@H]1c1ccncc1 | 0.000 |
| C=CC[N@]1C[C@@H]1c1ccncc1 | 0.165 |